# Geometry, computed (gas phase, Å, at the energy minimum)

51
C14H27F2N4O3P
C -2.682 0.794 1.765
H -4.202 2.048 1.461
H 0.043 2.953 -0.452
H 1.926 0.386 -0.741
H -3.476 1.478 0.022
H 0.451 -2.126 -0.629
C -1.520 2.388 -2.557
O 2.642 -0.867 -2.510
C 1.707 -3.062 -2.643
H -2.490 1.932 -2.365
P -0.206 1.109 -2.477
C 1.400 -0.392 1.148
C 1.843 -1.677 -2.066
O -2.802 0.691 2.973
H 1.079 -1.219 3.613
C 0.991 -1.998 2.851
H 2.154 2.205 0.517
H 2.427 -0.776 1.160
H -0.989 -2.585 3.437
N 1.006 -1.392 -1.033
H 1.983 -2.438 2.699
H 1.230 2.553 -3.716
O 0.549 -1.429 1.625
H 2.651 -3.586 -2.515
H 2.171 1.507 -2.660
H -1.193 -0.613 1.621
H -1.624 -0.876 -2.032
H 2.133 0.943 2.695
H -1.376 3.222 -1.870
H -0.115 -3.806 2.503
N -1.765 0.032 1.090
H -1.533 2.774 -3.577
C 1.299 0.884 1.996
C -0.015 -3.041 3.271
C 1.243 2.123 1.115
H 1.518 -2.971 -3.710
C -0.157 0.785 -0.600
C 1.288 2.141 -2.708
C 0.008 2.095 0.215
F -1.725 -2.118 -0.467
H 0.382 0.834 2.588
N -3.385 1.689 1.000
H 1.200 3.018 1.737
N -1.482 0.183 -0.258
C -1.998 -0.890 -1.014
H 0.305 -3.516 4.197
C 1.063 -0.137 -0.326
H -0.876 2.237 0.832
H 1.369 2.968 -2.003
H 0.907 -3.637 -2.181
F -3.357 -0.818 -1.025

Structure: CCO[C@@H]1CCC[C@@](N(NC(N)=O)C(F)F)(P(C)C)[C@@H]1NC(C)=O

31
C9H19NO2
N 2.903 0.799 2.386
H -3.688 0.589 -2.429
H 3.626 0.398 0.403
H 1.002 -1.283 2.279
H 1.815 -0.263 -1.630
O -0.701 -0.157 -1.232
H -1.439 1.536 0.395
H -1.993 -1.041 -2.571
H -0.092 -2.088 -1.623
C 1.504 -0.849 -0.766
C 1.539 -0.066 0.551
C -2.216 2.183 -0.012
C 0.503 -0.773 1.456
H -2.170 1.508 -2.458
H -2.708 2.720 0.795
C 0.061 -1.303 -0.874
H 2.147 -1.730 -0.694
C -0.254 -1.763 0.548
H -1.324 -1.792 0.749
H 0.128 -2.777 0.678
C -2.784 0.821 -1.865
C -2.018 -0.462 -1.638
H -2.540 -1.057 -0.882
H 3.821 0.835 2.806
H 2.644 1.755 2.176
H -1.748 2.904 -0.690
C 2.927 0.010 1.156
O -3.221 1.446 -0.680
H -0.176 -0.052 1.906
H 1.197 0.953 0.348
H 3.257 -1.000 1.412

Structure: COCCO[C@@H]1CC[C@@H](CN)C1